Computed electron affinities of radicals (gas phase, 298.15 K, ±1.8 kJ/mol)

radical	anion	electron affinity (kJ/mol)
CCC1COC(C[NH])C1	CCC1COC(C[NH-])C1	85
[NH]Cc1cnc[nH]1	[NH-]Cc1cnc[nH]1	141
CSC=N[NH]	CSC=N[NH-]	143
CC(C)CC=CC[S]	CC(C)CC=CC[S-]	207
NCC1=CN=C[N]1	NCc1cnc[n-]1	258
N#C[CH]C=[O+][O-]	N#C[CH-]C=[O+][O-]	272
O=C(O)C(=O)[CH]F	O=C(O)C(=O)[CH-]F	284
[C]#CC#CCC1CCC1	[C-]#CC#CCC1CCC1	321